Conformers (calculated, gas phase, atoms numbered as in the SMILES, hydrogens last, ±0.1 kcal/mol)

CC(=O)c1cccc(NC(=O)CCl)c1

conformer: shape | relative energy (kcal/mol)
1: C1-C2-C4-C5 0°; C7-C8-N9-C10 7°; C8-N9-C10-O11 -1°; N9-C10-C12-Cl13 2° | 0.00
2: C1-C2-C4-C5 179°; C7-C8-N9-C10 180°; C8-N9-C10-O11 0°; N9-C10-C12-Cl13 0° | 0.04
3: C1-C2-C4-C5 -180°; C7-C8-N9-C10 0°; C8-N9-C10-O11 0°; N9-C10-C12-Cl13 2° | 0.75
4: C1-C2-C4-C5 2°; C7-C8-N9-C10 -180°; C8-N9-C10-O11 0°; N9-C10-C12-Cl13 -3° | 1.45

O=C(Nc1cc(C(F)(F)F)no1)c1nccnc1CCO

1: O1-C2-N3-C4 0°; C2-N3-C4-C5 -2°; C5-C6-C7-F8 -5°; O1-C2-C13-N14 -172°; N17-C18-C19-C20 86°; hydrogen bond O21-H···O1 2.05 Å | 0.00
2: O1-C2-N3-C4 0°; C2-N3-C4-C5 1°; C5-C6-C7-F8 -179°; O1-C2-C13-N14 179°; N17-C18-C19-C20 6°; hydrogen bond O21-H···N17 2.17 Å | 0.49
3: O1-C2-N3-C4 1°; C2-N3-C4-C5 -3°; C5-C6-C7-F8 55°; O1-C2-C13-N14 -164°; N17-C18-C19-C20 -81° | 2.25
4: O1-C2-N3-C4 0°; C2-N3-C4-C5 0°; C5-C6-C7-F8 0°; O1-C2-C13-N14 -180°; N17-C18-C19-C20 -104° | 2.76

CN(/C=C/c1ccc([N+](=O)[O-])cc1)CCC#N

1: C1-N2-C3-C4 2°; C3-C4-C5-C6 -18°; C7-C8-N9-O10 -180°; C1-N2-C14-C15 79°; N2-C14-C15-C16 -67° | 0.00
2: C1-N2-C3-C4 10°; C3-C4-C5-C6 27°; C7-C8-N9-O10 -2°; C1-N2-C14-C15 72°; N2-C14-C15-C16 68° | 0.14
3: C1-N2-C3-C4 4°; C3-C4-C5-C6 161°; C7-C8-N9-O10 179°; C1-N2-C14-C15 70°; N2-C14-C15-C16 179° | 0.20
4: C1-N2-C3-C4 -160°; C3-C4-C5-C6 13°; C7-C8-N9-O10 179°; C1-N2-C14-C15 77°; N2-C14-C15-C16 176° | 0.78

Nc1ccc([C@H]2CC[C@H](C(F)(F)F)CC2)cc1

1: H18-N1-C2-C3 -27°; C4-C5-C6-C7 120°; C8-C9-C10-F11 58°; C5 on C6 equatorial; C10 on C9 equatorial | 0.00
2: H18-N1-C2-C3 -156°; C4-C5-C6-C7 -59°; C8-C9-C10-F11 53° | 6.64
3: H18-N1-C2-C3 28°; C4-C5-C6-C7 -61°; C8-C9-C10-F11 180° | 7.49
4: H18-N1-C2-C3 -27°; C4-C5-C6-C7 141°; C8-C9-C10-F11 57° | 7.59

OCCC#Cc1ccc(C(F)(F)F)cc1

1: H16-O1-C2-C3 57°; O1-C2-C3-C4 -61°; C8-C9-C10-F11 88° | 0.00
2: H16-O1-C2-C3 179°; O1-C2-C3-C4 180°; C8-C9-C10-F11 33° | 1.03
3: H16-O1-C2-C3 -173°; O1-C2-C3-C4 68°; C8-C9-C10-F11 -152° | 1.76

CC(=O)O[C@@H]1C[C@@H](CO)C(=O)O1

1: C1-C2-O4-C5 -175°; C2-O4-C5-C6 -162°; C6-C7-C8-O9 -179°; C7-C8-O9-H22 -55°; hydrogen bond O9-H···O11 2.12 Å | 0.00
2: C1-C2-O4-C5 -178°; C2-O4-C5-C6 -85°; C6-C7-C8-O9 -179°; C7-C8-O9-H22 -56°; hydrogen bond O9-H···O11 2.14 Å | 0.35
3: C1-C2-O4-C5 -178°; C2-O4-C5-C6 -86°; C6-C7-C8-O9 60°; C7-C8-O9-H22 77° | 0.51
4: C1-C2-O4-C5 178°; C2-O4-C5-C6 57°; C6-C7-C8-O9 59°; C7-C8-O9-H22 80° | 1.45
5: C1-C2-O4-C5 -175°; C2-O4-C5-C6 -163°; C6-C7-C8-O9 49°; C7-C8-O9-H22 152° | 1.55